Reaction enthalpies from bond strengths, calculated (gas phase, 298.15 K, bond dissociation enthalpies in kJ/mol, machine-learned potential, ±2 kJ/mol)

O=[N+]([O-])CCCC1CC1 + hydrogen peroxide, OO -> O=[N+]([O-])CCC(O)C1CC1 + water, O; broken C-H in O=[N+]([O-])CCCC1CC1 406.7, O-O in hydrogen peroxide, OO 209.5; formed C-O in O=[N+]([O-])CCC(O)C1CC1 397.5, H-O in water, O 496.4; ΔH 616.2 - 893.9 = -277.7 kJ/mol